**Enthalpies of isomers of C17H21N (calculated, gas phase, 298.15 K, ±1.2 kJ/mol)**

| isomer | ΔH relative to the lowest isomer listed (kJ/mol) |
| --- | --- |
| C(#C[C@H]1CCC[C@@H]2CCCC[C@@H]21)c1cccnc1 | 36 |
| C(#C[C@H]1CCC[C@H]2CCCC[C@@H]21)c1cccnc1 | 0 |
| C(#C[C@H]1CCC[C@@H]2CCCC[C@H]21)c1cccnc1 | 29 |
| C(#C[C@H]1CCC[C@H]2CCCC[C@H]21)c1cccnc1 | 12 |